Computed positions (pm), relaxed molecules. Atoms in the order of the SMILES, hydrogens last

CN(C)[C@@H]1CN([N+](=O)[O-])CCO1:

Angles: C1–N2–C3 110°, C1–N2–C4 112°, C3–N2–C4 115°, N2–C4–C5 112°, N2–C4–O12 111°, C5–C4–O12 110°, C4–C5–N6 108°, C5–N6–N7 114°, C5–N6–C10 115°, N7–N6–C10 114°, N6–N7–O8 117°, N6–N7–O9 117°, O8–N7–O9 126°, N6–C10–C11 108°, C10–C11–O12 111°, C4–O12–C11 111°

| atom | x (pm) | y (pm) | z (pm) |
| --- | --- | --- | --- |
| C1 | -153.4 | -250.8 | -17.5 |
| N2 | -140.3 | -110.7 | -55.5 |
| C3 | -121.1 | -99.1 | -199.6 |
| C4 | -42.1 | -44.1 | 23.5 |
| C5 | -48.8 | 107.1 | 7.7 |
| N6 | 54.9 | 165.9 | 92.3 |
| N7 | 47.8 | 304.8 | 101.5 |
| O8 | -60.5 | 356.3 | 80.0 |
| O9 | 149.5 | 363.2 | 135.1 |
| C10 | 189.6 | 115.0 | 68.8 |
| C11 | 184.1 | -35.9 | 81.0 |
| O12 | 89.3 | -91.3 | -7.6 |
| H13 | -64.8 | -309.8 | -43.5 |
| H14 | -239.7 | -293.2 | -68.2 |
| H15 | -169.8 | -257.9 | 90.0 |
| H16 | -204.6 | -148.5 | -248.9 |
| H17 | -28.0 | -145.6 | -233.5 |
| H18 | -121.8 | 5.1 | -230.4 |
| H19 | -62.4 | -67.8 | 128.6 |
| H20 | -145.8 | 142.3 | 40.8 |
| H21 | -33.2 | 136.4 | -96.3 |
| H22 | 256.6 | 156.8 | 143.2 |
| H23 | 224.4 | 143.7 | -31.0 |
| H24 | 159.5 | -63.4 | 184.2 |
| H25 | 280.8 | -78.5 | 55.3 |

O=C(O)c1ccc(C(=O)OO)o1:

Angles: O1–C2–O3 124°, O1–C2–C4 123°, O3–C2–C4 113°, C2–C4–C5 129°, C2–C4–O12 119°, C5–C4–O12 111°, C4–C5–C6 106°, C5–C6–C7 106°, C6–C7–C8 129°, C6–C7–O12 111°, C8–C7–O12 120°, C7–C8–O9 124°, C7–C8–O10 112°, O9–C8–O10 123°, C8–O10–O11 110°, C4–O12–C7 106°

| atom | x (pm) | y (pm) | z (pm) |
| --- | --- | --- | --- |
| O1 | 304.7 | 142.1 | -163.5 |
| C2 | 187.2 | 143.4 | -137.5 |
| O3 | 101.3 | 237.2 | -179.7 |
| C4 | 122.9 | 40.4 | -55.2 |
| C5 | 177.2 | -70.2 | 3.3 |
| C6 | 70.6 | -134.9 | 70.7 |
| C7 | -39.7 | -58.1 | 47.5 |
| C8 | -177.1 | -77.9 | 93.0 |
| O9 | -213.5 | -170.5 | 161.5 |
| O10 | -259.4 | 18.9 | 49.8 |
| O11 | -392.5 | -5.6 | 97.6 |
| O12 | -9.7 | 49.3 | -29.1 |
| H13 | 153.0 | 299.5 | -232.3 |
| H14 | 280.5 | -99.4 | -2.5 |
| H15 | 72.7 | -225.5 | 128.6 |
| H16 | -378.3 | -88.7 | 147.8 |

CC(=O)C[C@@H]1C=CCC[C@@H]1C(C)=O:

Angles: C1–C2–O3 122°, C1–C2–C4 116°, O3–C2–C4 122°, C2–C4–C5 114°, C4–C5–C6 110°, C4–C5–C10 113°, C6–C5–C10 110°, C5–C6–C7 125°, C6–C7–C8 123°, C7–C8–C9 111°, C8–C9–C10 110°, C5–C10–C9 111°, C5–C10–C11 111°, C9–C10–C11 111°, C10–C11–C12 117°, C10–C11–O13 121°, C12–C11–O13 122°

| atom | x (pm) | y (pm) | z (pm) |
| --- | --- | --- | --- |
| C1 | -120.2 | -320.5 | -48.1 |
| C2 | -3.6 | -232.4 | -13.4 |
| O3 | 106.6 | -249.3 | -61.2 |
| C4 | -30.9 | -121.1 | 86.0 |
| C5 | 68.3 | -4.9 | 77.8 |
| C6 | 73.4 | 69.1 | 208.6 |
| C7 | 27.3 | 192.9 | 227.5 |
| C8 | -38.8 | 273.5 | 119.6 |
| C9 | -78.0 | 186.4 | 1.0 |
| C10 | 37.3 | 94.0 | -37.2 |
| C11 | 8.4 | 20.1 | -166.4 |
| C12 | 123.8 | -2.9 | -259.7 |
| O13 | -103.9 | -19.1 | -191.6 |
| H14 | -174.5 | -349.8 | 41.7 |
| H15 | -86.4 | -408.1 | -102.6 |
| H16 | -188.3 | -262.2 | -110.4 |
| H17 | -133.7 | -86.6 | 74.6 |
| H18 | -25.0 | -167.3 | 185.1 |
| H19 | 166.5 | -49.1 | 59.5 |
| H20 | 118.1 | 15.8 | 291.8 |
| H21 | 37.5 | 238.6 | 325.1 |
| H22 | 28.9 | 353.1 | 87.3 |
| H23 | -126.9 | 323.5 | 160.2 |
| H24 | -165.4 | 126.3 | 25.8 |
| H25 | -106.1 | 248.1 | -84.3 |
| H26 | 127.5 | 154.3 | -51.8 |
| H27 | 159.6 | 93.3 | -296.9 |
| H28 | 92.9 | -65.6 | -342.8 |
| H29 | 205.6 | -50.4 | -205.6 |

CO[C@@H]1CC[C@H](Cl)C1:

Angles: C1–O2–C3 112°, O2–C3–C4 108°, O2–C3–C8 112°, C4–C3–C8 105°, C3–C4–C5 105°, C4–C5–C6 101°, C5–C6–Cl7 114°, C5–C6–C8 104°, Cl7–C6–C8 113°, C3–C8–C6 105°

C6 [C@H]: H17, Cl7, C8 anticlockwise seen from C5

| atom | x (pm) | y (pm) | z (pm) |
| --- | --- | --- | --- |
| C1 | -169.4 | 200.4 | 30.8 |
| O2 | -139.2 | 66.8 | 64.2 |
| C3 | -64.8 | 1.9 | -37.3 |
| C4 | -51.4 | -145.9 | 1.7 |
| C5 | 88.1 | -158.0 | 62.6 |
| C6 | 168.0 | -68.1 | -30.0 |
| Cl7 | 330.9 | -28.7 | 31.7 |
| C8 | 80.1 | 55.4 | -46.4 |
| H9 | -226.5 | 205.3 | -62.4 |
| H10 | -229.3 | 241.0 | 111.8 |
| H11 | -79.1 | 261.0 | 19.7 |
| H12 | -117.9 | 13.5 | -132.4 |
| H13 | -58.0 | -208.1 | -87.7 |
| H14 | -131.7 | -174.7 | 69.1 |
| H15 | 90.1 | -116.3 | 163.3 |
| H16 | 126.4 | -259.7 | 66.4 |
| H17 | 184.5 | -117.5 | -125.5 |
| H18 | 97.5 | 121.8 | 38.2 |
| H19 | 101.7 | 110.0 | -138.0 |

NC(=O)CC(=O)O/N=C/[N+](=O)[O-]:

Angles: N1–C2–O3 124°, N1–C2–C4 117°, O3–C2–C4 119°, C2–C4–C5 117°, C4–C5–O6 128°, C4–C5–O7 108°, O6–C5–O7 124°, C5–O7–N8 112°, O7–N8–C9 108°, N8–C9–N10 117°, C9–N10–O11 119°, C9–N10–O12 114°, O11–N10–O12 127°

N8=C9 E: O7 and N10 on opposite sides

| atom | x (pm) | y (pm) | z (pm) |
| --- | --- | --- | --- |
| N1 | -98.1 | 152.7 | 282.4 |
| C2 | -48.6 | 27.4 | 289.7 |
| O3 | -8.4 | -23.9 | 392.2 |
| C4 | -51.1 | -55.1 | 161.3 |
| C5 | -40.6 | 19.3 | 31.4 |
| O6 | -83.0 | 127.4 | 4.6 |
| O7 | 26.5 | -61.3 | -58.8 |
| N8 | 34.8 | -2.5 | -185.0 |
| C9 | 97.2 | -81.3 | -261.6 |
| N10 | 116.5 | -38.4 | -400.3 |
| O11 | 74.3 | 69.6 | -435.6 |
| O12 | 176.2 | -120.2 | -469.3 |
| H13 | -119.5 | 194.1 | 193.5 |
| H14 | -95.2 | 208.7 | 365.7 |
| H15 | -146.7 | -108.0 | 159.3 |
| H16 | 26.9 | -130.0 | 169.1 |
| H17 | 139.0 | -178.3 | -238.6 |

COc1ccc(CCc2ccc(F)cc2)cc1:

Angles: C1–O2–C3 117°, O2–C3–C4 116°, O2–C3–C17 125°, C4–C3–C17 120°, C3–C4–C5 120°, C4–C5–C6 121°, C5–C6–C7 120°, C5–C6–C16 118°, C7–C6–C16 122°, C6–C7–C8 112°, C7–C8–C9 112°, C8–C9–C10 120°, C8–C9–C15 121°, C10–C9–C15 118°, C9–C10–C11 121°, C10–C11–C12 118°, C11–C12–F13 119°, C11–C12–C14 122°, F13–C12–C14 119°, C12–C14–C15 118°, C9–C15–C14 121°, C6–C16–C17 122°, C3–C17–C16 119°

| atom | x (pm) | y (pm) | z (pm) |
| --- | --- | --- | --- |
| C1 | -363.2 | 289.1 | 30.5 |
| O2 | -315.9 | 214.4 | 140.8 |
| C3 | -189.2 | 165.5 | 132.0 |
| C4 | -144.1 | 93.4 | 242.8 |
| C5 | -16.6 | 39.8 | 243.0 |
| C6 | 69.6 | 56.2 | 134.0 |
| C7 | 204.9 | -9.1 | 133.3 |
| C8 | 198.6 | -156.7 | 89.5 |
| C9 | 150.0 | -172.4 | -51.8 |
| C10 | 239.4 | -164.8 | -158.6 |
| C11 | 195.8 | -173.2 | -290.3 |
| C12 | 60.5 | -189.3 | -313.7 |
| F13 | 17.1 | -198.0 | -440.7 |
| C14 | -31.7 | -197.1 | -210.9 |
| C15 | 14.3 | -188.4 | -80.0 |
| C16 | 23.1 | 128.6 | 25.0 |
| C17 | -105.2 | 183.5 | 22.7 |
| H18 | -365.6 | 228.5 | -60.2 |
| H19 | -464.0 | 319.8 | 56.1 |
| H20 | -301.4 | 377.4 | 13.2 |
| H21 | -210.4 | 81.5 | 327.3 |
| H22 | 17.3 | -15.6 | 329.7 |
| H23 | 248.6 | -4.2 | 233.2 |
| H24 | 271.7 | 44.8 | 66.0 |
| H25 | 298.0 | -200.6 | 99.1 |
| H26 | 132.4 | -210.9 | 157.4 |
| H27 | 345.1 | -152.5 | -138.6 |
| H28 | 264.5 | -168.1 | -373.5 |
| H29 | -136.5 | -209.4 | -233.7 |
| H30 | -56.8 | -193.3 | 1.5 |
| H31 | 87.3 | 142.1 | -61.0 |
| H32 | -137.4 | 238.9 | -64.1 |

O=C1NC(=O)[C@@H](c2cccs2)[C@@H]1S:

Angles: O1–C2–N3 126°, O1–C2–C12 127°, N3–C2–C12 107°, C2–N3–C4 115°, N3–C4–O5 125°, N3–C4–C6 107°, O5–C4–C6 127°, C4–C6–C7 111°, C4–C6–C12 104°, C7–C6–C12 115°, C6–C7–C8 127°, C6–C7–S11 122°, C8–C7–S11 111°, C7–C8–C9 113°, C8–C9–C10 112°, C9–C10–S11 112°, C7–S11–C10 92°, C2–C12–C6 105°, C2–C12–S13 109°, C6–C12–S13 110°

C6 [C@@H]: H15, C7, C12 clockwise seen from C4

| atom | x (pm) | y (pm) | z (pm) |
| --- | --- | --- | --- |
| O1 | 155.0 | 155.5 | -288.2 |
| C2 | 77.0 | 94.4 | -220.1 |
| N3 | 26.1 | -30.8 | -248.0 |
| C4 | -62.2 | -80.2 | -153.5 |
| O5 | -122.1 | -183.9 | -161.6 |
| C6 | -67.2 | 20.7 | -38.1 |
| C7 | -16.4 | -40.5 | 88.7 |
| C8 | -89.2 | -73.0 | 199.5 |
| C9 | -10.6 | -133.4 | 301.5 |
| C10 | 120.4 | -146.0 | 265.6 |
| S11 | 149.0 | -84.7 | 108.2 |
| C12 | 14.5 | 140.7 | -89.3 |
| S13 | -95.2 | 281.3 | -122.8 |
| H14 | 47.9 | -80.5 | -332.8 |
| H15 | -172.0 | 46.6 | -22.7 |
| H16 | -195.2 | -54.6 | 207.2 |
| H17 | -49.3 | -165.7 | 396.8 |
| H18 | 201.8 | -187.1 | 322.7 |
| H19 | 92.8 | 170.2 | -19.9 |
| H20 | -5.2 | 350.9 | -193.2 |

Nc1ccc(-c2ccno2)cc1:

Angles: N1–C2–C3 121°, N1–C2–C12 121°, C3–C2–C12 119°, C2–C3–C4 121°, C3–C4–C5 121°, C4–C5–C6 121°, C4–C5–C11 119°, C6–C5–C11 120°, C5–C6–C7 133°, C5–C6–O10 117°, C7–C6–O10 109°, C6–C7–C8 104°, C7–C8–N9 112°, C8–N9–O10 105°, C6–O10–N9 109°, C5–C11–C12 121°, C2–C12–C11 120°

| atom | x (pm) | y (pm) | z (pm) |
| --- | --- | --- | --- |
| N1 | -337.1 | 162.7 | -74.5 |
| C2 | -216.4 | 100.6 | -44.3 |
| C3 | -181.0 | 74.8 | 88.4 |
| C4 | -58.2 | 18.4 | 118.9 |
| C5 | 32.6 | -13.8 | 17.8 |
| C6 | 162.0 | -72.7 | 49.2 |
| C7 | 269.4 | -109.1 | -26.5 |
| C8 | 361.6 | -159.4 | 68.4 |
| N9 | 315.1 | -154.3 | 190.6 |
| O10 | 187.6 | -99.1 | 178.8 |
| C11 | -3.0 | 12.1 | -114.7 |
| C12 | -125.6 | 68.6 | -145.6 |
| H13 | -371.7 | 145.4 | -167.4 |
| H14 | -409.0 | 151.8 | -5.1 |
| H15 | -250.0 | 99.4 | 167.9 |
| H16 | -32.3 | -1.2 | 221.9 |
| H17 | 281.5 | -101.1 | -132.8 |
| H18 | 460.3 | -199.0 | 52.4 |
| H19 | 65.4 | -12.2 | -194.7 |
| H20 | -151.4 | 88.5 | -248.7 |